Effects of one substituent, computed (gas phase, 298.15 K, ±2 kJ/mol)

Bond dissociation enthalpy

substituent  molecule               product                     bond dissociation enthalpy (kJ/mol)
acetyl       COC(O)(CN(C)C)C(C)=O   C[O] + CC(=O)[C](O)CN(C)C   307.8
carboxy      COC(O)(CN(C)C)C(=O)O   C[O] + CN(C)C[C](O)C(=O)O   326.8
2-oxopropyl  COC(O)(CC(C)=O)CN(C)C  C[O] + CC(=O)C[C](O)CN(C)C  362.8
aminomethyl  COC(O)(CN)CN(C)C       C[O] + CN(C)C[C](O)CN       370.2
H            COC(O)CN(C)C           C[O] + CN(C)C[CH]O          371.9

substituent  molecule               product                      bond dissociation enthalpy (kJ/mol)
2-oxopropyl  CC(=O)CCCC(Cl)CC(=O)O  CC(=O)CCC[CH]CC(=O)O + [Cl]  346.9
acetyl       CC(=O)CCC(Cl)CC(=O)O   CC(=O)CC[CH]CC(=O)O + [Cl]   349.1
formyl       O=CCCC(Cl)CC(=O)O      O=CCC[CH]CC(=O)O + [Cl]      351.8
cyano        N#CCCC(Cl)CC(=O)O      N#CCC[CH]CC(=O)O + [Cl]      353.5
H            CCC(Cl)CC(=O)O         CC[CH]CC(=O)O + [Cl]         356.0

Deprotonation enthalpy

substituent  molecule                          product                           deprotonation enthalpy (kJ/mol)
carboxy      CC(=O)c1nc2ccc(C(=O)O)cc2[nH]1    CC(=O)c1nc2ccc(C(=O)O)cc2[n-]1    1380.6
ethynyl      C#Cc1ccc2nc(C(C)=O)[nH]c2c1       C#Cc1ccc2nc(C(C)=O)[n-]c2c1       1393.0
acetamido    CC(=O)Nc1ccc2nc(C(C)=O)[nH]c2c1   CC(=O)Nc1ccc2nc(C(C)=O)[n-]c2c1   1408.9
tert-butyl   CC(=O)c1nc2ccc(C(C)(C)C)cc2[nH]1  CC(=O)c1nc2ccc(C(C)(C)C)cc2[n-]1  1414.4
isopropyl    CC(=O)c1nc2ccc(C(C)C)cc2[nH]1     CC(=O)c1nc2ccc(C(C)C)cc2[n-]1     1414.6